## Tautomers, calculated (gas phase, 298.15 K, machine-learned potential, ±0.5 kcal/mol)

| tautomer A | tautomer B | ΔH (A to B) (kcal/mol) | ΔG (A to B) (kcal/mol) | B at equilibrium (%) |
| --- | --- | --- | --- | --- |
| COC(=O)C1CCC(C(=O)OC)C1 | COC(=O)C1CCC(=C(O)OC)C1 | 27.2 | 25.9 | <1 |
| COC(=O)C1CCC(C(=O)OC)C1 | COC(O)=C1CCC(=C(O)OC)C1 | 55.2 | 53.4 | <1 |
| COC(=O)C1CCC(C(C)=O)C1 | COC(=O)C1CCC(=C(C)O)C1 | 9.7 | 9.3 | <1 |
| COC(=O)C1CCC(C(C)=O)C1 | COC(O)=C1CCC(=C(C)O)C1 | 37.9 | 36.9 | <1 |
| COC(=O)C1CCC(C(C)=O)C1 | COC(O)=C1CCC(C(C)=O)C1 | 27.5 | 26.2 | <1 |
| COC(=O)C1CCC(C(C)=O)C1 | C=C(O)C1CCC(=C(O)OC)C1 | 38.9 | 38.4 | <1 |
| COC(=O)C1CCC(C=O)C1 | COC(=O)C1CCC(=CO)C1 | 7.3 | 6.9 | <1 |
| COC(=O)C1CCC(C=O)C1 | COC(O)=C1CCC(C=O)C1 | 27.1 | 26.1 | <1 |
| COC(=O)C1CCC(C=O)C1 | COC(O)=C1CCC(=CO)C1 | 35.0 | 34.0 | <1 |
| COC(=O)C1CCC(CO)C1 | COC(O)=C1CCC(CO)C1 | 28.3 | 26.4 | <1 |